**Computed geometry and vibrations (gas phase, Å, at the energy minimum)**

C=C[C@H](OC/C=C/[S@](C)=O)S(C)(=O)=O, C8H14O4S2:

28
C=C[C@H](OC/C=C/[S@](C)=O)S(C)(=O)=O
C 2.6887 -2.1062 0.4617
C 2.3855 -0.8117 0.5220
C 1.0748 -0.2562 0.0524
O 0.1544 -1.2302 -0.3521
C -0.6574 -1.6975 0.7225
C -1.7884 -0.7760 1.0570
C -2.1616 0.2469 0.2953
S -3.5351 1.2418 0.8032
C -2.5911 2.7688 0.9195
O -3.8924 0.8359 2.1825
S 1.3265 0.8606 -1.3540
C 1.8078 -0.2245 -2.6553
O 0.0598 1.4423 -1.6973
O 2.4272 1.7109 -1.0071
H 3.6434 -2.4661 0.8145
H 1.9874 -2.8260 0.0640
H 3.0863 -0.0858 0.9119
H 0.6470 0.4217 0.8019
H -1.0418 -2.6659 0.4020
H -0.0377 -1.8689 1.6076
H -2.3283 -0.9594 1.9810
H -1.6914 0.5145 -0.6426
H -3.2869 3.5554 1.1996
H -2.1386 2.9827 -0.0478
H -1.8304 2.6376 1.6862
H 2.7422 -0.7069 -2.3857
H 1.0130 -0.9472 -2.8136
H 1.9373 0.4099 -3.5291

Frequencies (harmonic, cm-1): 33, 36, 59, 66, 108, 121, 144, 165, 177, 189, 212, 227, 238, 294, 306, 315, 324, 327, 386, 401, 454, 489, 525, 571, 615, 654, 693, 727, 779, 803, 892, 917, 952, 957, 964, 976, 979, 987, 996, 1003, 1027, 1059, 1107, 1118, 1152, 1181, 1223, 1261, 1305, 1311, 1315, 1332, 1346, 1358, 1371, 1405, 1442, 1454, 1455, 1466, 1472, 1497, 1686, 1688, 3011, 3026, 3042, 3066, 3088, 3149, 3153, 3157, 3159, 3173, 3185, 3192, 3194, 3253
Zero-point energy: 5.948 eV
Entropy at 298.15 K (vibrations below 60 cm^-1 counted as 60): 542.1 J/(mol K)
Rotational constants (GHz): 0.908, 0.319, 0.266

C=C[C@H](OC/C=C\[S@](C)=O)S(C)(=O)=O, C8H14O4S2:

28
C=C[C@H](OC/C=C\[S@](C)=O)S(C)(=O)=O
C 0.9454 2.0281 2.6986
C 1.0307 1.9086 1.3759
C 0.4501 0.7561 0.6161
O -0.1579 -0.1857 1.4553
C -1.5499 -0.4143 1.1872
C -1.7354 -1.5264 0.1974
C -2.1190 -1.4468 -1.0767
S -2.5401 0.0085 -1.9973
C -1.3410 -0.2875 -3.3043
O -2.0819 1.2192 -1.2661
S 1.7510 -0.0706 -0.3403
C 2.7686 -0.8073 0.8980
O 2.4971 0.9510 -1.0199
O 1.1465 -1.1272 -1.1057
H 0.4443 1.2785 3.2931
H 1.3684 2.8847 3.2018
H 1.5317 2.6538 0.7730
H -0.2301 1.1078 -0.1702
H -2.0245 0.5065 0.8625
H -1.9696 -0.7189 2.1444
H -1.4948 -2.5167 0.5676
H -2.2139 -2.3441 -1.6778
H -1.6223 -1.1904 -3.8436
H -1.4014 0.5744 -3.9642
H -0.3514 -0.3843 -2.8628
H 2.1537 -1.4699 1.4995
H 3.5303 -1.3649 0.3583
H 3.2155 -0.0222 1.5001

Frequencies (harmonic, cm-1): 34, 49, 65, 77, 88, 108, 158, 175, 182, 196, 216, 234, 246, 286, 310, 324, 328, 332, 382, 415, 465, 519, 526, 577, 593, 639, 684, 701, 723, 752, 883, 920, 957, 962, 962, 971, 981, 988, 993, 995, 1027, 1067, 1082, 1109, 1144, 1180, 1248, 1281, 1314, 1320, 1338, 1345, 1360, 1373, 1393, 1424, 1441, 1453, 1460, 1467, 1474, 1510, 1678, 1688, 3007, 3043, 3066, 3076, 3141, 3150, 3155, 3159, 3163, 3170, 3174, 3184, 3193, 3255
Zero-point energy: 5.958 eV
Entropy at 298.15 K (vibrations below 60 cm^-1 counted as 60): 538.4 J/(mol K)
Rotational constants (GHz): 0.817, 0.410, 0.360

C=C[C@H](OC/C=C/[S@@](C)=O)[S@](C)=O, C8H14O3S2:

27
C=C[C@H](OC/C=C/[S@@](C)=O)[S@](C)=O
C 0.2431 -0.5091 3.5308
C -0.7991 -0.4413 2.7045
C -0.6799 -0.1224 1.2535
O 0.6367 0.0634 0.8033
C 1.2205 -1.1214 0.2832
C 0.8298 -1.4133 -1.1309
C 0.0830 -0.6187 -1.8903
S -0.3347 -1.1523 -3.5309
C 0.4589 0.2240 -4.3741
O 0.4727 -2.3597 -3.8176
S -1.5844 1.4312 0.8227
C -0.6073 2.5343 1.8404
O -2.9237 1.3198 1.4458
H 0.1054 -0.7425 4.5760
H 1.2494 -0.3364 3.1759
H -1.8094 -0.6000 3.0585
H -1.2063 -0.8714 0.6522
H 0.9698 -1.9735 0.9229
H 2.3000 -0.9792 0.3425
H 1.1947 -2.3395 -1.5653
H -0.3466 0.3184 -1.5577
H 1.5204 0.2020 -4.1382
H 0.2976 0.0785 -5.4391
H 0.0004 1.1566 -4.0491
H -0.9957 3.5344 1.6668
H 0.4336 2.4668 1.5307
H -0.7288 2.2514 2.8834

Frequencies (harmonic, cm-1): 36, 40, 42, 77, 104, 113, 134, 159, 176, 200, 221, 232, 239, 288, 310, 314, 328, 357, 383, 445, 486, 549, 614, 654, 692, 694, 765, 794, 832, 906, 949, 952, 954, 958, 977, 978, 988, 1008, 1030, 1058, 1112, 1116, 1121, 1170, 1203, 1245, 1303, 1310, 1312, 1328, 1330, 1370, 1406, 1445, 1454, 1457, 1465, 1472, 1493, 1685, 1687, 3020, 3026, 3044, 3050, 3085, 3150, 3151, 3154, 3161, 3161, 3162, 3177, 3188, 3250
Zero-point energy: 5.784 eV
Entropy at 298.15 K (vibrations below 60 cm^-1 counted as 60): 534.2 J/(mol K)
Rotational constants (GHz): 1.061, 0.303, 0.264

C=C[C@H](OC/C=C/[S@@](C)=O)[S@@](C)=O, C8H14O3S2:

27
C=C[C@H](OC/C=C/[S@@](C)=O)[S@@](C)=O
C -0.7994 -1.1289 -2.2107
C -0.4731 -1.6529 -1.0304
C 0.5416 -1.0625 -0.1113
O 1.0909 0.1106 -0.6222
C 1.4579 1.0617 0.3759
C 0.2931 1.8575 0.8694
C -0.9407 1.7698 0.3823
S -2.2047 2.8263 1.0388
C -3.2437 1.4966 1.6637
O -1.6357 3.5177 2.2174
S 1.8601 -2.3261 0.2395
C 2.6013 -2.3073 -1.3910
O 2.8274 -1.6587 1.1474
H -0.3314 -0.2209 -2.5626
H -1.5396 -1.6022 -2.8387
H -0.9390 -2.5678 -0.6840
H 0.1130 -0.9013 0.8843
H 2.1845 1.7223 -0.0973
H 1.9639 0.5601 1.2019
H 0.4734 2.5494 1.6869
H -1.2230 1.1308 -0.4454
H -3.5477 0.8589 0.8349
H -4.1142 1.9608 2.1200
H -2.6727 0.9390 2.4029
H 1.9082 -2.7344 -2.1124
H 3.4967 -2.9182 -1.3155
H 2.8530 -1.2803 -1.6439

Frequencies (harmonic, cm-1): 32, 38, 51, 70, 107, 123, 139, 163, 188, 204, 220, 231, 242, 277, 307, 307, 340, 365, 384, 478, 490, 537, 593, 634, 691, 692, 759, 785, 809, 918, 947, 952, 961, 962, 971, 976, 985, 1014, 1024, 1059, 1098, 1119, 1125, 1173, 1203, 1225, 1301, 1305, 1319, 1328, 1329, 1382, 1406, 1447, 1454, 1455, 1467, 1472, 1502, 1684, 1686, 3016, 3042, 3053, 3057, 3103, 3148, 3152, 3156, 3159, 3162, 3166, 3171, 3182, 3255
Zero-point energy: 5.786 eV
Entropy at 298.15 K (vibrations below 60 cm^-1 counted as 60): 532.7 J/(mol K)
Rotational constants (GHz): 1.199, 0.289, 0.263

C=C[C@H](OC/C=C/[S@](C)=O)[Si](C)(C)C, C10H20O2SSi:

34
C=C[C@H](OC/C=C/[S@](C)=O)[Si](C)(C)C
C 1.9159 -0.1152 -2.6770
C 1.6684 0.5936 -1.5747
C 0.4183 0.5071 -0.7594
O -0.3679 -0.6437 -1.0724
C 0.1058 -1.8302 -0.4538
C -0.1976 -1.8359 1.0121
C 0.7157 -2.0319 1.9590
S 0.2343 -1.9563 3.6672
C 0.6296 -3.6705 4.0452
O -1.2397 -1.8354 3.7043
Si -0.7350 1.9981 -1.0339
C -1.4069 1.8920 -2.7668
C -2.1034 1.8941 0.2266
C 0.2609 3.5616 -0.7987
H 1.2038 -0.8439 -3.0392
H 2.8323 0.0212 -3.2319
H 2.3945 1.3251 -1.2347
H 0.6888 0.4970 0.3063
H -0.4246 -2.6472 -0.9435
H 1.1778 -1.9556 -0.6303
H -1.2255 -1.6644 1.3156
H 1.7721 -2.1771 1.7632
H 0.0212 -4.3084 3.4083
H 1.6917 -3.8411 3.8767
H 0.3870 -3.8275 5.0930
H -0.5991 1.9021 -3.4992
H -2.0704 2.7309 -2.9817
H -1.9697 0.9679 -2.8987
H -2.8141 2.7122 0.1010
H -1.7120 1.9452 1.2437
H -2.6478 0.9553 0.1239
H -0.3813 4.4400 -0.8796
H 1.0422 3.6508 -1.5542
H 0.7347 3.5900 0.1837

Frequencies (harmonic, cm-1): 18, 25, 27, 49, 87, 102, 114, 118, 134, 148, 163, 167, 176, 193, 208, 216, 229, 244, 275, 286, 309, 336, 361, 377, 482, 520, 581, 624, 646, 680, 693, 700, 703, 729, 743, 765, 793, 807, 865, 867, 877, 927, 932, 951, 969, 976, 985, 1022, 1026, 1065, 1100, 1124, 1141, 1186, 1220, 1285, 1287, 1294, 1302, 1305, 1314, 1330, 1359, 1388, 1442, 1454, 1455, 1461, 1461, 1467, 1471, 1472, 1478, 1498, 1677, 1679, 2970, 3026, 3027, 3029, 3031, 3044, 3088, 3108, 3110, 3113, 3114, 3119, 3122, 3142, 3151, 3154, 3159, 3161, 3166, 3244
Zero-point energy: 7.626 eV
Entropy at 298.15 K (vibrations below 60 cm^-1 counted as 60): 604.5 J/(mol K)
Rotational constants (GHz): 0.881, 0.246, 0.219

C=C[C@H](OC/C=C\[S@](C)=O)[Si](C)(C)C, C10H20O2SSi:

34
C=C[C@H](OC/C=C\[S@](C)=O)[Si](C)(C)C
C 1.9320 -0.3216 1.6830
C 1.7374 -0.5792 0.3880
C 0.5954 -0.0426 -0.4125
O -0.0245 -1.0800 -1.1971
C -0.7801 -1.9872 -0.4075
C -2.0957 -1.3607 -0.0523
C -2.4923 -0.9836 1.1649
S -1.4657 -1.1351 2.6064
C -2.7505 -1.7987 3.6697
O -1.2136 0.2520 3.0753
Si 1.1123 1.3059 -1.6466
C 2.3537 0.5913 -2.8416
C -0.4260 1.8570 -2.5469
C 1.8544 2.7173 -0.6793
H 2.8083 -0.6897 2.1985
H 1.2200 0.2639 2.2528
H 2.4530 -1.1843 -0.1608
H -0.1406 0.4039 0.2713
H -0.2208 -2.2817 0.4830
H -0.9415 -2.8684 -1.0273
H -2.7443 -1.1395 -0.8934
H -3.4261 -0.4572 1.3326
H -3.5824 -1.0968 3.6891
H -2.3193 -1.8948 4.6630
H -3.0628 -2.7716 3.2939
H 2.6362 1.3282 -3.5950
H 1.9369 -0.2759 -3.3547
H 3.2628 0.2764 -2.3276
H -1.1616 2.2598 -1.8486
H -0.1994 2.6342 -3.2784
H -0.8822 1.0176 -3.0716
H 2.1492 3.5306 -1.3442
H 2.7376 2.3935 -0.1283
H 1.1401 3.1171 0.0421

Frequencies (harmonic, cm-1): 20, 29, 44, 62, 82, 93, 107, 132, 139, 153, 161, 168, 187, 192, 203, 216, 230, 265, 270, 290, 331, 348, 366, 379, 488, 506, 549, 612, 653, 680, 699, 701, 704, 734, 742, 766, 778, 808, 866, 867, 877, 946, 953, 961, 964, 974, 984, 1002, 1030, 1076, 1082, 1106, 1143, 1219, 1247, 1284, 1286, 1293, 1297, 1319, 1331, 1336, 1356, 1399, 1454, 1456, 1461, 1462, 1463, 1468, 1469, 1473, 1479, 1505, 1667, 1676, 2980, 3027, 3028, 3028, 3041, 3045, 3101, 3107, 3109, 3110, 3117, 3118, 3119, 3130, 3142, 3143, 3147, 3157, 3163, 3228
Zero-point energy: 7.635 eV
Entropy at 298.15 K (vibrations below 60 cm^-1 counted as 60): 601.0 J/(mol K)
Rotational constants (GHz): 0.923, 0.296, 0.276